Isomers (calculated, isolated molecules, 298.15 K)

**C11H19N5O2 (±1.2 kJ/mol)**

isomer: relative enthalpy (kJ/mol)
CN[C@@]1(NN)C[C@@H](C(C)=O)[C@H](C#N)C[C@H]1C(N)=O: 4
CN[C@@]1(NN)C[C@H](C(C)=O)[C@H](C#N)C[C@@H]1C(N)=O: 13
CN[C@@]1(NN)C[C@@H](C(C)=O)[C@@H](C#N)C[C@@H]1C(N)=O: 5
CN[C@@]1(NN)C[C@@H](C(C)=O)[C@H](C#N)C[C@@H]1C(N)=O: 0

**C12H15NO2 (±3 kJ/mol)**

CC(=O)CN(C=O)Cc1ccc(C)cc1: 0
CC(=O)CN(C=O)CCc1ccccc1: 7
O=CN(CCc1ccccc1)C[C@@H]1CO1: 127
C=CCN(C=O)Cc1ccc(OC)cc1: 114
CC(=O)CCN(C=O)Cc1ccccc1: 0